**Computed enthalpies of homolysis (gas phase, 298.15 K, ±2 kJ/mol)**

O=C1OCC(C(F)F)C1C(F)F

bond: radicals formed | enthalpy of homolysis (kJ/mol)
C-C: O=C1[CH]C(C(F)F)CO1 + F[CH]F | 377.0
C-C: O=C1OC[CH]C1C(F)F + F[CH]F | 391.1
C-H: O=C1OCC(C(F)F)[C]1C(F)F + [H] (hydrogen atom) | 405.3
C-H: O=C1O[CH]C(C(F)F)C1C(F)F + [H] (hydrogen atom) | 412.3
C-H: O=C1OC[C](C(F)F)C1C(F)F + [H] (hydrogen atom) | 420.0
C-H: O=C1OCC([C](F)F)C1C(F)F + [H] (hydrogen atom) | 429.9
C-H: O=C1OCC(C(F)F)C1[C](F)F + [H] (hydrogen atom) | 434.9
C-F: O=C1OCC(C(F)F)C1[CH]F + [F] (fluorine atom) | 506.1
C-F: O=C1OCC([CH]F)C1C(F)F + [F] (fluorine atom) | 507.4

O=C1OCC(C2CO2)C1CF

C-C: O=C1[CH]C(C2CO2)CO1 + [CH2]F | 365.7
C-H: O=C1OCC(C2CO2)[C]1CF + [H] (hydrogen atom) | 393.9
C-C: O=C1OC[CH]C1CF + [CH]1CO1 | 399.4
C-H: O=C1OC[C](C2CO2)C1CF + [H] (hydrogen atom) | 403.4
C-H: O=C1O[CH]C(C2CO2)C1CF + [H] (hydrogen atom) | 407.3
C-H: O=C1OCC(C2CO2)C1[CH]F + [H] (hydrogen atom) | 423.5
C-H: O=C1OCC([C]2CO2)C1CF + [H] (hydrogen atom) | 428.2
C-H: O=C1OCC(C2[CH]O2)C1CF + [H] (hydrogen atom) | 435.4
C-F: [CH2]C1C(=O)OCC1C1CO1 + [F] (fluorine atom) | 471.1

O=C1OCC(C2CO2)C1c1ccccc1

C-H: O=C1OCC(C2CO2)[C]1c1ccccc1 + [H] (hydrogen atom) | 348.0
C-C: O=C1OC[CH]C1c1ccccc1 + [CH]1CO1 | 401.2
C-H: O=C1OC[C](C2CO2)C1c1ccccc1 + [H] (hydrogen atom) | 403.1
C-H: O=C1O[CH]C(C2CO2)C1c1ccccc1 + [H] (hydrogen atom) | 411.0
C-C: O=C1[CH]C(C2CO2)CO1 + [c]1ccccc1 (phenyl radical) | 411.8
C-H: O=C1OCC([C]2CO2)C1c1ccccc1 + [H] (hydrogen atom) | 428.5
C-H: O=C1OCC(C2[CH]O2)C1c1ccccc1 + [H] (hydrogen atom) | 434.3
C-H: O=C1OCC(C2CO2)C1c1[c]cccc1 + [H] (hydrogen atom) | 468.6
C-H: O=C1OCC(C2CO2)C1c1c[c]ccc1 + [H] (hydrogen atom) | 472.6
C-H: O=C1OCC(C2CO2)C1c1cc[c]cc1 + [H] (hydrogen atom) | 473.5

O=C1OCC(CF)C1Br

C-Br: O=C1[CH]C(CF)CO1 + [Br] (bromine atom) | 262.1
C-C: O=C1OC[CH]C1Br + [CH2]F | 364.8
C-H: O=C1OCC(CF)[C]1Br + [H] (hydrogen atom) | 384.8
C-H: O=C1OC[C](CF)C1Br + [H] (hydrogen atom) | 397.9
C-H: O=C1O[CH]C(CF)C1Br + [H] (hydrogen atom) | 412.0
C-H: O=C1OCC([CH]F)C1Br + [H] (hydrogen atom) | 417.8
C-F: [CH2]C1COC(=O)C1Br + [F] (fluorine atom) | 467.9

O=C1OCC(Cc2ccccc2)C1S

C-S: O=C1[CH]C(Cc2ccccc2)CO1 + [SH] (sulfanyl radical) | 290.1
C-C: O=C1OC[CH]C1S + [CH2]c1ccccc1 (benzyl radical) | 322.7
C-H: O=C1OCC(Cc2ccccc2)[C]1S + [H] (hydrogen atom) | 351.1
S-H: O=C1OCC(Cc2ccccc2)C1[S] + [H] (hydrogen atom) | 370.1
C-H: O=C1OCC([CH]c2ccccc2)C1S + [H] (hydrogen atom) | 370.8
C-H: O=C1OC[C](Cc2ccccc2)C1S + [H] (hydrogen atom) | 403.1
C-H: O=C1O[CH]C(Cc2ccccc2)C1S + [H] (hydrogen atom) | 409.7
C-C: [CH2]C1COC(=O)C1S + [c]1ccccc1 (phenyl radical) | 433.0
C-H: O=C1OCC(Cc2[c]cccc2)C1S + [H] (hydrogen atom) | 469.3
C-H: O=C1OCC(Cc2c[c]ccc2)C1S + [H] (hydrogen atom) | 471.5
C-H: O=C1OCC(Cc2cc[c]cc2)C1S + [H] (hydrogen atom) | 473.2

O=C1OCC(F)C1C1CCC1

C-C: O=C1[CH]C(F)CO1 + [CH]1CCC1 | 371.9
C-H: O=C1OCC(F)[C]1C1CCC1 + [H] (hydrogen atom) | 386.4
C-H: O=C1O[CH]C(F)C1C1CCC1 + [H] (hydrogen atom) | 405.6
C-H: O=C1OCC(F)C1[C]1CCC1 + [H] (hydrogen atom) | 411.1
C-H: O=C1OCC(F)C1C1C[CH]C1 + [H] (hydrogen atom) | 419.4
C-H: O=C1OCC(F)C1C1[CH]CC1 + [H] (hydrogen atom) | 420.8
C-H: O=C1OC[C](F)C1C1CCC1 + [H] (hydrogen atom) | 422.7
C-F: O=C1OC[CH]C1C1CCC1 + [F] (fluorine atom) | 469.7

O=C1OCC(OC(F)(F)F)C1c1ccco1

C-H: O=C1OCC(OC(F)(F)F)[C]1c1ccco1 + [H] (hydrogen atom) | 327.2
C-O: O=C1OC[CH]C1c1ccco1 + [O]C(F)(F)F | 407.5
C-H: O=C1O[CH]C(OC(F)(F)F)C1c1ccco1 + [H] (hydrogen atom) | 409.6
C-H: O=C1OC[C](OC(F)(F)F)C1c1ccco1 + [H] (hydrogen atom) | 420.8
C-O: [O]C1COC(=O)C1c1ccco1 + F[C](F)F | 434.8
C-C: O=C1[CH]C(OC(F)(F)F)CO1 + [c]1ccco1 | 452.3
C-H: O=C1OCC(OC(F)(F)F)C1c1cc[c]o1 + [H] (hydrogen atom) | 503.6
C-H: O=C1OCC(OC(F)(F)F)C1c1c[c]co1 + [H] (hydrogen atom) | 503.7
C-H: O=C1OCC(OC(F)(F)F)C1c1[c]cco1 + [H] (hydrogen atom) | 505.0
C-F: O=C1OCC(O[C](F)F)C1c1ccco1 + [F] (fluorine atom) | 534.0

O=C1OCC(S)C1C(F)(F)F

C-S: O=C1OC[CH]C1C(F)(F)F + [SH] (sulfanyl radical) | 302.3
S-H: O=C1OCC([S])C1C(F)(F)F + [H] (hydrogen atom) | 370.7
C-C: O=C1[CH]C(S)CO1 + F[C](F)F | 376.4
C-H: O=C1OC[C](S)C1C(F)(F)F + [H] (hydrogen atom) | 388.6
C-H: O=C1OCC(S)[C]1C(F)(F)F + [H] (hydrogen atom) | 404.9
C-H: O=C1O[CH]C(S)C1C(F)(F)F + [H] (hydrogen atom) | 406.3
C-F: O=C1OCC(S)C1[C](F)F + [F] (fluorine atom) | 528.4